## Bonds broken and formed (computed, isolated molecules, 298.15 K, bond dissociation enthalpies in kJ/mol, ±2 kJ/mol)

O=C(CCO)Cc1cccs1 + CCl → CC(O)CC(=O)Cc1cccs1 + Cl; broken C-H in O=C(CCO)Cc1cccs1 396.7, C-Cl in CCl 349.7; formed C-C in CC(O)CC(=O)Cc1cccs1 364.4, H-Cl in Cl 431.1; ΔH 746.4 - 795.5 = -49.1 kJ/mol